Conformers, computed (gas phase, atoms numbered as in the SMILES, hydrogens last, machine-learned potential, ±0.1 kcal/mol):

CC(=O)Oc1cccc(NC(=O)CC(N)=O)c1

conformer: shape | energy above the lowest (kcal/mol)
- 1: C1-C2-O4-C5 178°; C2-O4-C5-C6 59°; C8-C9-N10-C11 175°; C9-N10-C11-O12 1°; N10-C11-C13-C14 39°; hydrogen bond N10-H···O16 1.93 Å | 0.00
- 2: C1-C2-O4-C5 -180°; C2-O4-C5-C6 -80°; C8-C9-N10-C11 177°; C9-N10-C11-O12 2°; N10-C11-C13-C14 35°; hydrogen bond N10-H···O16 1.90 Å | 0.01
- 3: C1-C2-O4-C5 179°; C2-O4-C5-C6 80°; C8-C9-N10-C11 175°; C9-N10-C11-O12 1°; N10-C11-C13-C14 37°; hydrogen bond N10-H···O16 1.92 Å | 0.01
- 4: C1-C2-O4-C5 180°; C2-O4-C5-C6 -92°; C8-C9-N10-C11 178°; C9-N10-C11-O12 1°; N10-C11-C13-C14 35°; hydrogen bond N10-H···O16 1.91 Å | 0.07
- 5: C1-C2-O4-C5 179°; C2-O4-C5-C6 116°; C8-C9-N10-C11 6°; C9-N10-C11-O12 -2°; N10-C11-C13-C14 -39°; hydrogen bond N10-H···O16 1.92 Å | 0.26

CC(=O)CC(=O)OCc1ccccc1

- 1: C1-C2-C4-C5 -35°; C2-C4-C5-O6 101°; C4-C5-O7-C8 171°; C5-O7-C8-C9 -81°; O7-C8-C9-C10 101° | 0.00
- 2: C1-C2-C4-C5 67°; C2-C4-C5-O6 -7°; C4-C5-O7-C8 177°; C5-O7-C8-C9 -84°; O7-C8-C9-C10 99° | 1.01
- 3: C1-C2-C4-C5 59°; C2-C4-C5-O6 6°; C4-C5-O7-C8 178°; C5-O7-C8-C9 -85°; O7-C8-C9-C10 97° | 1.08

CC(=N)Cc1ccc(F)cc1

- 1: C1-C2-C4-C5 180°; C2-C4-C5-C6 91° | 0.00
- 2: C1-C2-C4-C5 -72°; C2-C4-C5-C6 -66° | 0.18
- 3: C1-C2-C4-C5 63°; C2-C4-C5-C6 61° | 0.90

C=C[C@@H](C[C@H](C=C)c1ccco1)OC(F)(F)F

- 1: C1-C2-C3-C4 119°; C2-C3-C4-C5 -66°; C3-C4-C5-C6 -65°; C4-C5-C6-C7 122°; C4-C5-C8-C9 129° | 0.00
- 2: C1-C2-C3-C4 120°; C2-C3-C4-C5 -65°; C3-C4-C5-C6 -64°; C4-C5-C6-C7 121°; C4-C5-C8-C9 130° | 0.03
- 3: C1-C2-C3-C4 118°; C2-C3-C4-C5 -66°; C3-C4-C5-C6 -62°; C4-C5-C6-C7 121°; C4-C5-C8-C9 -121° | 0.29
- 4: C1-C2-C3-C4 114°; C2-C3-C4-C5 -175°; C3-C4-C5-C6 54°; C4-C5-C6-C7 105°; C4-C5-C8-C9 131° | 1.36
- 5: C1-C2-C3-C4 124°; C2-C3-C4-C5 -67°; C3-C4-C5-C6 78°; C4-C5-C6-C7 111°; C4-C5-C8-C9 127° | 1.55

C=C[C@H](C[C@H](C=C)OC(F)(F)F)c1ccco1

- 1: C1-C2-C3-C4 -117°; C2-C3-C4-C5 70°; C3-C4-C5-C6 -171°; C4-C5-C6-C7 118°; C4-C5-O8-C9 -144° | 0.00
- 2: C1-C2-C3-C4 -116°; C2-C3-C4-C5 68°; C3-C4-C5-C6 -172°; C4-C5-C6-C7 116°; C4-C5-O8-C9 -147° | 0.02
- 3: C1-C2-C3-C4 6°; C2-C3-C4-C5 174°; C3-C4-C5-C6 -70°; C4-C5-C6-C7 113°; C4-C5-O8-C9 -111° | 0.91
- 4: C1-C2-C3-C4 -116°; C2-C3-C4-C5 177°; C3-C4-C5-C6 -70°; C4-C5-C6-C7 112°; C4-C5-O8-C9 -109° | 1.52
- 5: C1-C2-C3-C4 3°; C2-C3-C4-C5 175°; C3-C4-C5-C6 73°; C4-C5-C6-C7 109°; C4-C5-O8-C9 -134° | 2.03

Clc1ccc(CCCBr)cc1

- 1: C4-C5-C6-C7 76°; C5-C6-C7-C8 58°; C6-C7-C8-Br9 64° | 0.00
- 2: C4-C5-C6-C7 90°; C5-C6-C7-C8 -179°; C6-C7-C8-Br9 -66° | 1.00
- 3: C4-C5-C6-C7 108°; C5-C6-C7-C8 -62°; C6-C7-C8-Br9 -179° | 1.25
- 4: C4-C5-C6-C7 89°; C5-C6-C7-C8 -180°; C6-C7-C8-Br9 -180° | 1.47
- 5: C4-C5-C6-C7 -70°; C5-C6-C7-C8 -67°; C6-C7-C8-Br9 82° | 3.35